Computed conformers of C[Si](C)(C)[C@H]1CCC[C@H]1C(F)F (isolated molecules, atoms numbered as in the SMILES, hydrogens last, machine-learned potential, ±0.4 kJ/mol)

conformer: shape, relative energy (kJ/mol)
- 1: C1-Si2-C5-C6 -175°; C8-C9-C10-F11 -174°, 0.0
- 2: C1-Si2-C5-C6 -55°; C8-C9-C10-F11 67°, 1.0
- 3: C1-Si2-C5-C6 52°; C8-C9-C10-F11 -179°, 2.9